Conformers of CC(=O)[C@H]1C[C@H]1/C=C\CO (calculated, isolated molecules, atoms numbered as in the SMILES, hydrogens last, ±0.1 kcal/mol):

conformer: shape | energy above the lowest (kcal/mol)
1: C1-C2-C4-C5 166°; C5-C6-C7-C8 -25°; C7-C8-C9-O10 94°; C8-C9-O10-H22 -40°; hydrogen bond O10-H···O3 1.96 Å | 0.00
2: C1-C2-C4-C5 154°; C5-C6-C7-C8 128°; C7-C8-C9-O10 -115°; C8-C9-O10-H22 50°; hydrogen bond O10-H···O3 2.16 Å | 0.70
3: C1-C2-C4-C5 167°; C5-C6-C7-C8 -150°; C7-C8-C9-O10 118°; C8-C9-O10-H22 -50° | 1.07
4: C1-C2-C4-C5 5°; C5-C6-C7-C8 143°; C7-C8-C9-O10 -122°; C8-C9-O10-H22 81°; hydrogen bond O10-H···O3 2.08 Å | 1.71
5: C1-C2-C4-C5 158°; C5-C6-C7-C8 161°; C7-C8-C9-O10 -80°; C8-C9-O10-H22 -45° | 2.12